Computed bond strengths (gas phase, 298.15 K, ±2 kJ/mol)

CC(=O)Nc1cc(C2CC2)no1

{"bond": "C-N", "radicals_formed": "acetyl radical (C[C]=O) + [NH]c1cc(C2CC2)no1", "bond_dissociation_enthalpy_kj_per_mol": 328.8}
{"bond": "C-C", "radicals_formed": "methyl radical ([CH3]) + O=[C]Nc1cc(C2CC2)no1", "bond_dissociation_enthalpy_kj_per_mol": 377.1}
{"bond": "N-H", "radicals_formed": "CC(=O)[N]c1cc(C2CC2)no1 + hydrogen atom ([H])", "bond_dissociation_enthalpy_kj_per_mol": 392.7}
{"bond": "C-H", "radicals_formed": "[CH2]C(=O)Nc1cc(C2CC2)no1 + hydrogen atom ([H])", "bond_dissociation_enthalpy_kj_per_mol": 409.2}
{"bond": "C-H", "radicals_formed": "CC(=O)Nc1cc([C]2CC2)no1 + hydrogen atom ([H])", "bond_dissociation_enthalpy_kj_per_mol": 428.8}
{"bond": "C-H", "radicals_formed": "CC(=O)Nc1cc(C2[CH]C2)no1 + hydrogen atom ([H])", "bond_dissociation_enthalpy_kj_per_mol": 455.6}
{"bond": "C-N", "radicals_formed": "CC([NH])=O + [c]1cc(C2CC2)no1", "bond_dissociation_enthalpy_kj_per_mol": 491.9}
{"bond": "C-C", "radicals_formed": "CC(=O)Nc1c[c]no1 + [CH]1CC1", "bond_dissociation_enthalpy_kj_per_mol": 496.7}
{"bond": "C-H", "radicals_formed": "CC(=O)Nc1[c]c(C2CC2)no1 + hydrogen atom ([H])", "bond_dissociation_enthalpy_kj_per_mol": 510.9}

CC(=O)Nc1cc(C=O)on1

{"bond": "C-N", "radicals_formed": "acetyl radical (C[C]=O) + [NH]c1cc(C=O)on1", "bond_dissociation_enthalpy_kj_per_mol": 367.2}
{"bond": "C-C", "radicals_formed": "methyl radical ([CH3]) + O=[C]Nc1cc(C=O)on1", "bond_dissociation_enthalpy_kj_per_mol": 377.4}
{"bond": "C-H", "radicals_formed": "CC(=O)Nc1cc([C]=O)on1 + hydrogen atom ([H])", "bond_dissociation_enthalpy_kj_per_mol": 385.7}
{"bond": "C-H", "radicals_formed": "[CH2]C(=O)Nc1cc(C=O)on1 + hydrogen atom ([H])", "bond_dissociation_enthalpy_kj_per_mol": 414.1}
{"bond": "C-C", "radicals_formed": "CC(=O)Nc1c[c]on1 + formyl radical ([CH]=O)", "bond_dissociation_enthalpy_kj_per_mol": 426.2}
{"bond": "N-H", "radicals_formed": "CC(=O)[N]c1cc(C=O)on1 + hydrogen atom ([H])", "bond_dissociation_enthalpy_kj_per_mol": 437.4}
{"bond": "C-N", "radicals_formed": "CC([NH])=O + O=Cc1c[c]no1", "bond_dissociation_enthalpy_kj_per_mol": 487.4}
{"bond": "C-H", "radicals_formed": "CC(=O)Nc1[c]c(C=O)on1 + hydrogen atom ([H])", "bond_dissociation_enthalpy_kj_per_mol": 514.6}

CC(=O)Nc1cc(CO)no1

{"bond": "C-N", "radicals_formed": "acetyl radical (C[C]=O) + [NH]c1cc(CO)no1", "bond_dissociation_enthalpy_kj_per_mol": 332.2}
{"bond": "C-H", "radicals_formed": "CC(=O)Nc1cc([CH]O)no1 + hydrogen atom ([H])", "bond_dissociation_enthalpy_kj_per_mol": 348.2}
{"bond": "C-O", "radicals_formed": "[CH2]c1cc(NC(C)=O)on1 + hydroxyl radical ([OH])", "bond_dissociation_enthalpy_kj_per_mol": 351.6}
{"bond": "C-C", "radicals_formed": "methyl radical ([CH3]) + O=[C]Nc1cc(CO)no1", "bond_dissociation_enthalpy_kj_per_mol": 378.7}
{"bond": "N-H", "radicals_formed": "CC(=O)[N]c1cc(CO)no1 + hydrogen atom ([H])", "bond_dissociation_enthalpy_kj_per_mol": 396.0}
{"bond": "C-H", "radicals_formed": "[CH2]C(=O)Nc1cc(CO)no1 + hydrogen atom ([H])", "bond_dissociation_enthalpy_kj_per_mol": 409.6}
{"bond": "C-C", "radicals_formed": "CC(=O)Nc1c[c]no1 + [CH2]O", "bond_dissociation_enthalpy_kj_per_mol": 436.5}
{"bond": "O-H", "radicals_formed": "CC(=O)Nc1cc(C[O])no1 + hydrogen atom ([H])", "bond_dissociation_enthalpy_kj_per_mol": 445.4}
{"bond": "C-N", "radicals_formed": "CC([NH])=O + OCc1c[c]on1", "bond_dissociation_enthalpy_kj_per_mol": 492.0}
{"bond": "C-H", "radicals_formed": "CC(=O)Nc1[c]c(CO)no1 + hydrogen atom ([H])", "bond_dissociation_enthalpy_kj_per_mol": 513.9}